Reaction thermochemistry (calculated, gas phase, 298.15 K, machine-learned potential, ±3 kJ/mol)

reaction                                                                               type                                                   reaction enthalpy (kJ/mol)  ΔG (kJ/mol)
CCC(Br)c1cccs1 + nitric acid (O[N+](=O)[O-]) = CCC(Br)c1sccc1[N+](=O)[O-] + water (O)  nitration of the aromatic ring with nitric acid        -114                        -106
O=CN1CCC(C2CC2)CC1=O + hydrogen peroxide (OO) = O=C(O)N1CCC(C2CC2)CC1=O + water (O)    oxidation of the C(=O)-H group with hydrogen peroxide  -355                        -347
COC(=O)C1COC(F)C1 + water (O) = methanol (CO) + O=C(O)C1COC(F)C1                       hydrolysis of the C(=O)-O bond                         22                          16
CC(=O)CN=CCO + chlorine (ClCl) = CC(=O)C(Cl)N=CCO + hydrogen chloride (Cl)             chlorination of a saturated carbon                     -121                        -119
O=C=CC=C[SiH3] + methane (C) = C=C[SiH3] + CC=C=O                                      exchange of groups with methane                        43                          34
C=C(C)c1ccc(OC)cc1 + hydrogen bromide (Br) = COc1ccc(C(C)(C)Br)cc1                     addition of hydrogen bromide to the C=C bond           -68                         -20
C=Cc1nc(C)co1 + nitric acid (O[N+](=O)[O-]) = C=Cc1nc(C)c([N+](=O)[O-])o1 + water (O)  nitration of the aromatic ring with nitric acid        -102                        -99
CN(C)CC(=O)C=CCC(C)(C)C + hydrogen bromide (Br) = CN(C)CC(=O)CC(Br)CC(C)(C)C           addition of hydrogen bromide to the C=C bond           -55                         -8